Computed bond lengths and angles (gas phase, atoms numbered as in the SMILES, hydrogens last)

CS[C@@H]1c2cc([N+](=O)[O-])ccc2[C@H](S)[C@H]1Br

| bond | length (Å) |
| --- | --- |
| C1-S2 | 1.802 |
| S2-C3 | 1.818 |
| C3-C4 | 1.503 |
| C4:C5 | 1.386 |
| C5:C6 | 1.386 |
| C6-N7 | 1.470 |
| N7=O8 | 1.222 |
| N7-O9 | 1.222 |
| C6:C10 | 1.391 |
| C10:C11 | 1.388 |
| C11:C12 | 1.390 |
| C12-C13 | 1.503 |
| C13-S14 | 1.823 |
| C13-C15 | 1.539 |
| C15-Br16 | 1.960 |
| C15-C3 | 1.538 |
| C12:C4 | 1.392 |
| C1-H17 | 1.087 |
| C1-H18 | 1.088 |
| C1-H19 | 1.088 |
| C3-H20 | 1.089 |
| C5-H21 | 1.079 |
| C10-H22 | 1.078 |
| C11-H23 | 1.081 |
| C13-H24 | 1.088 |
| S14-H25 | 1.340 |
| C15-H26 | 1.083 |

| angle | value (degrees) |
| --- | --- |
| C1-S2-C3 | 99.4 |
| S2-C3-C4 | 107.8 |
| S2-C3-C15 | 112.9 |
| C4-C3-C15 | 102.8 |
| C3-C4-C5 | 127.9 |
| C3-C4-C12 | 111.0 |
| C5-C4-C12 | 121.1 |
| C4-C5-C6 | 116.9 |
| C5-C6-N7 | 118.4 |
| C5-C6-C10 | 123.1 |
| N7-C6-C10 | 118.5 |
| C6-N7-O8 | 117.5 |
| C6-N7-O9 | 117.7 |
| O8-N7-O9 | 124.8 |

CS[C@@H]1c2cc[nH]c2[C@H](NC(=O)n2cnnn2)[C@H]1S(N)(=O)=O

| bond | length (Å) |
| --- | --- |
| C1-S2 | 1.800 |
| S2-C3 | 1.815 |
| C3-C4 | 1.492 |
| C4:C5 | 1.419 |
| C5:C6 | 1.379 |
| C6:N7 | 1.373 |
| N7:C8 | 1.360 |
| C8-C9 | 1.488 |
| C9-N10 | 1.462 |
| N10-C11 | 1.336 |
| C11=O12 | 1.212 |
| C11-N13 | 1.429 |
| N13:C14 | 1.347 |
| C14:N15 | 1.307 |
| N15:N16 | 1.369 |
| N16:N17 | 1.282 |
| C9-C18 | 1.557 |
| C18-S19 | 1.774 |
| S19-N20 | 1.627 |
| S19=O21 | 1.428 |
| S19=O22 | 1.433 |
| C18-C3 | 1.556 |
| C8:C4 | 1.366 |
| N17:N13 | 1.352 |
| C1-H23 | 1.089 |
| C1-H24 | 1.087 |
| C1-H25 | 1.087 |
| C3-H26 | 1.092 |
| C5-H27 | 1.076 |
| C6-H28 | 1.075 |
| N7-H29 | 1.005 |
| C9-H30 | 1.095 |
| N10-H31 | 1.012 |
| C14-H32 | 1.073 |
| C18-H33 | 1.091 |
| N20-H34 | 1.008 |
| N20-H35 | 1.008 |

| angle | value (degrees) |
| --- | --- |
| C1-S2-C3 | 100.3 |
| S2-C3-C4 | 114.9 |
| S2-C3-C18 | 114.0 |
| C4-C3-C18 | 101.4 |
| C3-C4-C5 | 140.3 |
| C3-C4-C8 | 111.9 |
| C5-C4-C8 | 107.8 |
| C4-C5-C6 | 105.8 |
| C5-C6-N7 | 109.3 |
| C6-N7-C8 | 108.1 |
| N7-C8-C9 | 135.8 |
| N7-C8-C4 | 109.0 |
| C9-C8-C4 | 114.2 |
| C8-C9-N10 | 117.3 |

CS[C@@H]1c2nccc(S)c2[C@@H]1NN

| bond | length (Å) |
| --- | --- |
| C1-S2 | 1.802 |
| S2-C3 | 1.801 |
| C3-C4 | 1.514 |
| C4:N5 | 1.323 |
| N5:C6 | 1.349 |
| C6:C7 | 1.396 |
| C7:C8 | 1.404 |
| C8-S9 | 1.749 |
| C8:C10 | 1.381 |
| C10-C11 | 1.510 |
| C11-N12 | 1.438 |
| N12-N13 | 1.430 |
| C11-C3 | 1.607 |
| C10:C4 | 1.383 |
| C1-H14 | 1.087 |
| C1-H15 | 1.087 |
| C1-H16 | 1.087 |
| C3-H17 | 1.090 |
| C6-H18 | 1.082 |
| C7-H19 | 1.081 |
| S9-H20 | 1.340 |
| C11-H21 | 1.089 |
| N12-H22 | 1.016 |
| N13-H23 | 1.010 |
| N13-H24 | 1.015 |

| angle | value (degrees) |
| --- | --- |
| C1-S2-C3 | 98.7 |
| S2-C3-C4 | 114.9 |
| S2-C3-C11 | 112.2 |
| C4-C3-C11 | 85.5 |
| C3-C4-N5 | 138.0 |
| C3-C4-C10 | 94.2 |
| N5-C4-C10 | 127.7 |
| C4-N5-C6 | 111.6 |
| N5-C6-C7 | 125.7 |
| C6-C7-C8 | 120.7 |
| C7-C8-S9 | 122.0 |
| C7-C8-C10 | 113.6 |
| S9-C8-C10 | 124.4 |
| C8-C10-C11 | 145.1 |

CS[C@@H]1c2ncsc2CC[C@@H]1/N=C(/NC(C)=O)c1cccnc1

| bond | length (Å) |
| --- | --- |
| C1-S2 | 1.802 |
| S2-C3 | 1.819 |
| C3-C4 | 1.501 |
| C4:N5 | 1.377 |
| N5:C6 | 1.299 |
| C6:S7 | 1.722 |
| S7:C8 | 1.718 |
| C8-C9 | 1.494 |
| C9-C10 | 1.528 |
| C10-C11 | 1.529 |
| C11-N12 | 1.452 |
| N12=C13 | 1.274 |
| C13-N14 | 1.399 |
| N14-C15 | 1.382 |
| C15-C16 | 1.509 |
| C15=O17 | 1.210 |
| C13-C18 | 1.484 |
| C18:C19 | 1.390 |
| C19:C20 | 1.385 |
| C20:C21 | 1.391 |
| C21:N22 | 1.335 |
| N22:C23 | 1.333 |
| C11-C3 | 1.539 |
| C23:C18 | 1.392 |
| C8:C4 | 1.365 |
| C1-H24 | 1.089 |
| C1-H25 | 1.086 |
| C1-H26 | 1.088 |
| C3-H27 | 1.094 |
| C6-H28 | 1.079 |
| C9-H29 | 1.090 |
| C9-H30 | 1.091 |
| C10-H31 | 1.092 |
| C10-H32 | 1.091 |
| C11-H33 | 1.092 |
| N14-H34 | 1.008 |
| C16-H35 | 1.089 |
| C16-H36 | 1.090 |
| C16-H37 | 1.084 |
| C19-H38 | 1.081 |
| C20-H39 | 1.080 |
| C21-H40 | 1.082 |
| C23-H41 | 1.084 |

| angle | value (degrees) |
| --- | --- |
| C1-S2-C3 | 99.6 |
| S2-C3-C4 | 113.7 |
| S2-C3-C11 | 108.5 |
| C4-C3-C11 | 111.0 |
| C3-C4-N5 | 121.5 |
| C3-C4-C8 | 122.7 |
| N5-C4-C8 | 115.8 |
| C4-N5-C6 | 110.1 |
| N5-C6-S7 | 115.3 |
| C6-S7-C8 | 89.4 |
| S7-C8-C9 | 125.3 |
| S7-C8-C4 | 109.4 |
| C9-C8-C4 | 125.3 |
| C8-C9-C10 | 108.8 |

CS/C=C(/N)c1nsc(S)c1C(C)(C)C

| bond | length (Å) |
| --- | --- |
| C1-S2 | 1.808 |
| S2-C3 | 1.755 |
| C3=C4 | 1.342 |
| C4-N5 | 1.392 |
| C4-C6 | 1.490 |
| C6:N7 | 1.324 |
| N7:S8 | 1.638 |
| S8:C9 | 1.704 |
| C9-S10 | 1.755 |
| C9:C11 | 1.385 |
| C11-C12 | 1.527 |
| C12-C13 | 1.534 |
| C12-C14 | 1.534 |
| C12-C15 | 1.528 |
| C11:C6 | 1.437 |
| C1-H16 | 1.088 |
| C1-H17 | 1.087 |
| C1-H18 | 1.087 |
| C3-H19 | 1.084 |
| N5-H20 | 1.008 |
| N5-H21 | 1.008 |
| S10-H22 | 1.339 |
| C13-H23 | 1.090 |
| C13-H24 | 1.091 |
| C13-H25 | 1.089 |
| C14-H26 | 1.091 |
| C14-H27 | 1.088 |
| C14-H28 | 1.091 |
| C15-H29 | 1.091 |
| C15-H30 | 1.088 |
| C15-H31 | 1.088 |

| angle | value (degrees) |
| --- | --- |
| C1-S2-C3 | 100.4 |
| S2-C3-C4 | 121.8 |
| C3-C4-N5 | 124.1 |
| C3-C4-C6 | 121.9 |
| N5-C4-C6 | 114.0 |
| C4-C6-N7 | 113.3 |
| C4-C6-C11 | 129.3 |
| N7-C6-C11 | 117.4 |
| C6-N7-S8 | 109.3 |
| N7-S8-C9 | 95.3 |
| S8-C9-S10 | 120.2 |
| S8-C9-C11 | 110.3 |
| S10-C9-C11 | 129.5 |
| C9-C11-C12 | 123.8 |